# Tautomeric equilibria, computed (isolated molecules, 298.15 K, from a machine-learned potential, ±0.6 kcal/mol)

| tautomer A | tautomer B | ΔH (A to B) (kcal/mol) | ΔG (A to B) (kcal/mol) |
| --- | --- | --- | --- |
| C=CC(OC(O)=CP(C)C)C(C)(C)C | C=CC(OC(=O)CP(C)C)C(C)(C)C | -21.9 | -21.9 |
| O=C(C(O)OC[N+](=O)[O-])C(F)(F)F | O=C(OC[N+](=O)[O-])C(O)C(F)(F)F | -18.8 | -18.6 |
| O=C(C(O)OC=[N+]([O-])O)C(F)(F)F | O=C(OC[N+](=O)[O-])C(O)C(F)(F)F | -30.3 | -30.7 |
| [O-][N+](O)=COC(O)=C(O)C(F)(F)F | O=C(OC[N+](=O)[O-])C(O)C(F)(F)F | -40.1 | -39.8 |
| O=[N+]([O-])COC(O)=C(O)C(F)(F)F | O=C(OC[N+](=O)[O-])C(O)C(F)(F)F | -24.0 | -24.2 |